Calculated deprotonation enthalpies (gas phase, 298.15 K, machine-learned potential, ±2 kJ/mol)

**CC(=O)C(C)(C)CBr**

ion formed	atom	deprotonation enthalpy (kJ/mol)
[CH2-]C(=O)C(C)(C)CBr	C	1498

**CC(=O)C(C)(C)CC#N**

ion formed	atom	deprotonation enthalpy (kJ/mol)
[CH2-]C(=O)C(C)(C)CC#N	C	1486
CC(=O)C(C)(C)[CH-]C#N	C	1513

**CC(=O)C(C)(C)CC(C)C**

ion formed	atom	deprotonation enthalpy (kJ/mol)
[CH2-]C(=O)C(C)(C)CC(C)C	C	1524

**CC(=O)C(C)(C)CC(F)(F)F**

ion formed	atom	deprotonation enthalpy (kJ/mol)
[CH2-]C(=O)C(C)(C)CC(F)(F)F	C	1503